**Calculated conformers (isolated molecules, atoms numbered as in the SMILES, hydrogens last, machine-learned potential, ±0.004 eV)**

C=C[C@@H]1CC[C@@H](F)CC1

conformer,shape,energy above the lowest (eV)
1,C1-C2-C3-C4 -119°; C2 on C3 equatorial; F7 on C6 equatorial,0.000
2,C1-C2-C3-C4 4°; C2 on C3 equatorial; F7 on C6 equatorial,0.017
3,C1-C2-C3-C4 -11°; C2 on C3 axial; F7 on C6 axial,0.059
4,C1-C2-C3-C4 -118°; C2 on C3 axial; F7 on C6 axial,0.069
5,C1-C2-C3-C4 -122°,0.239

OCCC[P@H]C(F)F

conformer,shape,energy above the lowest (eV)
1,H9-O1-C2-C3 176°; O1-C2-C3-C4 -58°; C2-C3-C4-P5 -63°; C3-C4-P5-C6 -86°; C4-P5-C6-F7 75°,0.000
2,H9-O1-C2-C3 -180°; O1-C2-C3-C4 -56°; C2-C3-C4-P5 -63°; C3-C4-P5-C6 175°; C4-P5-C6-F7 71°,0.002
3,H9-O1-C2-C3 178°; O1-C2-C3-C4 -63°; C2-C3-C4-P5 174°; C3-C4-P5-C6 48°; C4-P5-C6-F7 179°,0.005
4,H9-O1-C2-C3 167°; O1-C2-C3-C4 57°; C2-C3-C4-P5 60°; C3-C4-P5-C6 -100°; C4-P5-C6-F7 -175°,0.008
5,H9-O1-C2-C3 70°; O1-C2-C3-C4 60°; C2-C3-C4-P5 -174°; C3-C4-P5-C6 -85°; C4-P5-C6-F7 -168°,0.008

CC(=O)NC/N=C/CC=O

conformer,shape,energy above the lowest (eV)
1,C1-C2-N4-C5 172°; C2-N4-C5-N6 -77°; N4-C5-N6-C7 112°; N6-C7-C8-C9 9°; C7-C8-C9-O10 -126°,0.000
2,C1-C2-N4-C5 174°; C2-N4-C5-N6 -78°; N4-C5-N6-C7 114°; N6-C7-C8-C9 -124°; C7-C8-C9-O10 1°,0.002
3,C1-C2-N4-C5 -172°; C2-N4-C5-N6 75°; N4-C5-N6-C7 -111°; N6-C7-C8-C9 -97°; C7-C8-C9-O10 -129°,0.019
4,C1-C2-N4-C5 -172°; C2-N4-C5-N6 78°; N4-C5-N6-C7 -111°; N6-C7-C8-C9 99°; C7-C8-C9-O10 115°,0.025
5,C1-C2-N4-C5 172°; C2-N4-C5-N6 -77°; N4-C5-N6-C7 107°; N6-C7-C8-C9 -129°; C7-C8-C9-O10 133°,0.045

c1cc(NCC2CCCCC2)c[nH]1

conformer,shape,energy above the lowest (eV)
1,C2-C3-N4-C5 -170°; C3-N4-C5-C6 177°; N4-C5-C6-C7 63°; C5 on C6 axial,0.000
2,C2-C3-N4-C5 162°; C3-N4-C5-C6 -65°; N4-C5-C6-C7 173°; C5 on C6 axial,0.034
3,C2-C3-N4-C5 38°; C3-N4-C5-C6 -180°; N4-C5-C6-C7 62°; C5 on C6 axial,0.053
4,C2-C3-N4-C5 -29°; C3-N4-C5-C6 -175°; N4-C5-C6-C7 65°; C5 on C6 axial,0.074
5,C2-C3-N4-C5 168°; C3-N4-C5-C6 -179°; N4-C5-C6-C7 169°,0.190

O=C(O)[C@H](Br)Sc1sc(S)cc1Br

conformer,shape,energy above the lowest (eV)
1,O1-C2-O3-H14 4°; O1-C2-C4-Br5 40°; C2-C4-S6-C7 54°; C4-S6-C7-S8 86°; S8-C9-S10-H16 -82°,0.000
2,O1-C2-O3-H14 -2°; O1-C2-C4-Br5 100°; C2-C4-S6-C7 -172°; C4-S6-C7-S8 -109°; S8-C9-S10-H16 73°,0.003
3,O1-C2-O3-H14 3°; O1-C2-C4-Br5 40°; C2-C4-S6-C7 55°; C4-S6-C7-S8 86°; S8-C9-S10-H16 74°,0.005
4,O1-C2-O3-H14 -2°; O1-C2-C4-Br5 101°; C2-C4-S6-C7 -171°; C4-S6-C7-S8 -107°; S8-C9-S10-H16 -80°,0.008
5,O1-C2-O3-H14 -2°; O1-C2-C4-Br5 101°; C2-C4-S6-C7 -172°; C4-S6-C7-S8 75°; S8-C9-S10-H16 74°,0.043

O=C(O)c1nc(C(F)(F)F)co1

conformer,shape,energy above the lowest (eV)
1,O1-C2-O3-H13 180°; O1-C2-C4-N5 180°; N5-C6-C7-F8 180°; hydrogen bond O3-H···N5 2.19 Å,0.000
2,O1-C2-O3-H13 0°; O1-C2-C4-N5 180°; N5-C6-C7-F8 60°,0.024
3,O1-C2-O3-H13 0°; O1-C2-C4-N5 0°; N5-C6-C7-F8 -60°,0.058
4,O1-C2-O3-H13 -180°; O1-C2-C4-N5 -180°; N5-C6-C7-F8 1°; hydrogen bond O3-H···N5 2.19 Å,0.076